## Bond lengths and angles of C[C@H]1Cc2c(NO)noc21 (computed, isolated molecules, atoms numbered as in the SMILES, hydrogens last)

bond	length (Å)
C1-C2	1.514
C2-C3	1.591
C3-C4	1.528
C4:C5	1.419
C5-N6	1.395
N6-O7	1.429
C5:N8	1.320
N8:O9	1.423
O9:C10	1.334
C10-C2	1.517
C10:C4	1.334

angle	value (degrees)
C1-C2-C3	115.9
C1-C2-C10	117.1
C3-C2-C10	83.5
C2-C3-C4	86.7
C3-C4-C5	164.6
C3-C4-C10	92.5
C5-C4-C10	102.9
C4-C5-N6	130.2
C4-C5-N8	110.6
N6-C5-N8	119.0
C5-N6-O7	109.3
C5-N8-O9	107.3
N8-O9-C10	104.7
O9-C10-C2	148.3